Distorted molecules, calculated positions (pm) and forces (nN, ±0.014). Atoms in the order of the SMILES, hydrogens last

## COc1ccc(C/C(=N\O)c2ccco2)cc1

Energy above the relaxed shape: 619 zJ

30
positions, forces
C 374.3 -105.8 -294.8 -4.464 -2.096 8.038
O 267.8 -17.0 -308.2 -0.688 2.647 -0.938
C 162.7 -25.9 -226.6 -3.628 0.172 2.247
C 47.9 76.4 -244.9 7.091 -6.488 2.276
C -58.3 55.5 -155.0 1.182 5.418 -7.509
C -72.4 -46.0 -68.3 0.019 -2.658 2.175
C -199.5 -51.4 13.8 -3.445 3.862 -7.028
C -207.4 64.3 103.8 -0.468 1.796 4.598
N -281.7 173.2 87.2 3.677 -5.424 0.357
O -350.4 162.6 -37.7 0.022 1.973 1.778
C -126.8 50.2 233.6 -3.025 11.860 -1.863
C -85.1 153.1 326.8 -1.022 -1.834 -2.219
C -3.3 75.1 421.9 -1.366 3.963 -0.738
C -5.5 -55.0 377.0 -6.124 11.306 -3.662
O -78.9 -63.2 257.8 3.934 -6.794 4.089
C 30.8 -138.6 -54.5 2.475 0.981 -0.051
C 155.0 -130.0 -125.6 -5.840 5.387 -2.687
H 416.7 -103.6 -189.0 -0.147 0.703 -2.030
H 437.7 -79.2 -365.8 4.825 0.980 -4.723
H 330.8 -204.3 -298.2 0.605 -1.248 -1.207
H 77.3 148.2 -324.0 -1.932 -0.273 1.277
H -135.1 124.6 -187.5 -1.234 -0.127 1.829
H -296.5 -42.2 -57.5 3.776 -0.214 2.025
H -209.7 -145.8 47.7 -0.315 -4.363 3.551
H -388.7 247.8 -16.8 -1.615 0.464 -2.187
H -110.3 267.2 315.0 0.980 -4.352 0.799
H 48.0 131.2 508.6 -1.203 -2.837 -2.312
H 51.4 -119.3 414.6 6.295 -10.059 3.355
H 31.9 -211.3 24.2 -0.900 -0.686 0.339
H 222.6 -206.9 -116.3 2.534 -2.057 0.421

## O=C(O)C(=O)C(=O)O

Energy above the relaxed shape: 66 zJ

10
positions, forces
O -219.2 119.1 -91.6 2.830 -2.060 4.151
C -143.5 66.2 -10.0 -0.165 0.006 -3.873
O -166.7 37.7 116.0 -3.672 1.777 -0.103
C -2.5 10.4 -60.6 -2.950 2.892 -0.623
O 21.2 28.4 -178.0 1.314 -1.267 1.502
C 98.6 -51.1 40.4 -2.751 0.653 -2.641
O 73.2 -68.3 156.0 0.573 0.025 0.961
O 204.8 -85.7 -23.2 3.529 -2.000 3.144
H -91.3 7.9 165.0 1.936 -0.952 0.323
H 200.5 -65.4 -114.3 -0.645 0.929 -2.841

## O=C(CCl)CC(=O)C(F)(F)F

Energy above the relaxed shape: 230 zJ

15
positions, forces
O 204.9 -62.5 171.3 -0.080 -0.020 -0.114
C 94.1 -49.8 125.2 0.093 0.026 0.287
C -23.3 -28.6 218.8 -0.025 -0.019 0.054
Cl -176.5 -91.9 154.2 0.019 -0.018 -0.003
C 69.7 -51.9 -24.2 -0.276 1.093 0.270
C -2.5 71.6 -71.5 -1.221 10.124 6.362
O -16.7 193.0 4.8 1.458 -12.231 -7.680
C -60.5 63.0 -214.3 -0.080 0.957 0.668
F -116.1 176.4 -251.7 0.047 -0.172 -0.059
F -152.2 -33.8 -220.3 0.214 0.096 0.127
F 37.1 32.4 -300.5 -0.083 -0.008 0.251
H -36.1 78.2 234.3 0.008 0.026 -0.039
H -2.3 -78.0 313.1 0.006 -0.010 -0.046
H 11.7 -140.1 -51.8 -0.106 0.090 -0.054
H 166.2 -57.7 -74.8 0.026 0.063 -0.025

## C=C[C@@H](OC(C)=N)Oc1ccccc1

Energy above the relaxed shape: 1873 zJ

27
positions, forces
C 18.5 324.1 160.4 -2.182 7.928 0.082
C -47.7 263.0 59.8 6.739 6.205 2.217
C 8.7 133.7 28.4 -4.498 -3.746 -2.810
O -123.6 71.4 36.8 1.035 -4.808 6.207
C -129.5 -3.5 212.8 -4.774 0.943 -12.824
C -255.0 -90.1 201.6 -2.708 8.011 -14.049
N -22.1 -9.8 266.9 1.448 -1.509 3.972
O 28.0 125.6 -124.5 1.336 -1.903 4.814
C 69.4 -5.3 -163.8 -3.136 1.229 17.674
C 104.7 -11.2 -284.8 2.327 -3.968 -13.040
C 152.5 -134.1 -344.4 -3.240 5.641 10.002
C 175.6 -237.2 -258.2 5.988 -7.319 -9.961
C 168.3 -236.4 -129.0 -8.046 4.046 14.570
C 81.7 -111.8 -58.1 9.593 -4.068 -39.356
H 23.0 441.9 192.0 -1.925 -4.331 -1.891
H 77.0 281.7 231.5 3.050 -3.365 2.303
H -100.8 333.2 -3.0 -0.550 -1.623 -0.982
H 90.5 78.5 110.8 -3.216 3.109 -4.699
H -255.3 -162.0 100.8 0.893 3.312 4.375
H -352.9 -20.9 184.0 3.851 -2.865 1.604
H -244.0 -139.4 280.7 -1.035 -7.335 10.530
H -53.8 -82.3 334.8 2.309 0.476 1.163
H 78.4 69.1 -355.0 0.680 -0.180 0.984
H 160.3 -115.6 -439.0 1.709 -1.047 -8.978
H 232.4 -331.7 -312.8 -2.609 3.323 2.502
H 170.2 -320.3 -48.8 1.131 1.861 -3.449
H 70.9 -106.4 24.5 -4.171 1.984 29.040